Reaction enthalpies from bond strengths (calculated, isolated molecules, 298.15 K, bond dissociation enthalpies in kJ/mol, ±2 kJ/mol):

C#CCC=CBr + O (water) -> OCC=CBr + C#C (acetylene)
Broken: C-C in C#CCC=CBr 453.7, O-H in O (water) 496.4
Formed: C-O in OCC=CBr 324.1, C-H in C#C (acetylene) 557.2
ΔH = 950.1 - 881.3 = 68.8 kJ/mol

C#CCC=CC#N + CCl (chloromethane) -> CCC=CC#N + C#CCl (chloroacetylene)
Broken: C-C in C#CCC=CC#N 449.9, C-Cl in CCl (chloromethane) 349.7
Formed: C-C in CCC=CC#N 306.6, C-Cl in C#CCl (chloroacetylene) 458.6
ΔH = 799.6 - 765.2 = 34.4 kJ/mol

C#CCC=CC(N)=O + Br (hydrogen bromide) -> NC(=O)C=CCBr + C#C (acetylene)
Broken: C-C in C#CCC=CC(N)=O 455.0, Br-H in Br (hydrogen bromide) 364.7
Formed: C-Br in NC(=O)C=CCBr 224.3, C-H in C#C (acetylene) 557.2
ΔH = 819.7 - 781.5 = 38.2 kJ/mol

C#CCC=CC1CC1 + Cl (hydrogen chloride) -> ClCC=CC1CC1 + C#C (acetylene)
Broken: C-C in C#CCC=CC1CC1 451.7, Cl-H in Cl (hydrogen chloride) 431.1
Formed: C-Cl in ClCC=CC1CC1 283.9, C-H in C#C (acetylene) 557.2
ΔH = 882.8 - 841.1 = 41.7 kJ/mol

C#CCC=CCl + N (ammonia) -> NCl + C#CCC=C (allylacetylene)
Broken: Cl-C in C#CCC=CCl 400.3, N-H in N (ammonia) 448.6
Formed: Cl-N in NCl 256.4, C-H in C#CCC=C (allylacetylene) 468.9
ΔH = 848.9 - 725.3 = 123.6 kJ/mol

C#CCC=CN(C)C + O (water) -> C#CCO (hydroxymethylacetylene) + C=CN(C)C
Broken: C-C in C#CCC=CN(C)C 376.7, O-H in O (water) 496.4
Formed: C-O in C#CCO (hydroxymethylacetylene) 337.1, C-H in C=CN(C)C 471.1
ΔH = 873.1 - 808.2 = 64.9 kJ/mol